Effects of one substituent, calculated (isolated molecules, 298.15 K, machine-learned potential, ±0.6 kcal/mol)

Bond dissociation enthalpy:

substituent	molecule	product	bond dissociation enthalpy (kcal/mol)
chloro	FC(F)(F)c1cccc(OCCl)c1	FC(F)(F)c1c[c]ccc1 + [O]CCl	100.2
bromo	FC(F)(F)c1cccc(OCBr)c1	FC(F)(F)c1c[c]ccc1 + [O]CBr	100.3
acetoxy	CC(=O)OCOc1cccc(C(F)(F)F)c1	CC(=O)OC[O] + FC(F)(F)c1c[c]ccc1	100.3
carbamoyl	NC(=O)COc1cccc(C(F)(F)F)c1	NC(=O)C[O] + FC(F)(F)c1c[c]ccc1	101.0
methoxy	COCOc1cccc(C(F)(F)F)c1	COC[O] + FC(F)(F)c1c[c]ccc1	101.2
formyl	O=CCOc1cccc(C(F)(F)F)c1	[O]CC=O + FC(F)(F)c1c[c]ccc1	101.7
amino	NCOc1cccc(C(F)(F)F)c1	NC[O] + FC(F)(F)c1c[c]ccc1	102.0
carboxy	O=C(O)COc1cccc(C(F)(F)F)c1	[O]CC(=O)O + FC(F)(F)c1c[c]ccc1	102.2
H	COc1cccc(C(F)(F)F)c1	C[O] + FC(F)(F)c1c[c]ccc1	102.7
vinyl	C=CCOc1cccc(C(F)(F)F)c1	C=CC[O] + FC(F)(F)c1c[c]ccc1	102.7
ethynyl	C#CCOc1cccc(C(F)(F)F)c1	C#CC[O] + FC(F)(F)c1c[c]ccc1	102.8
methoxycarbonyl	COC(=O)COc1cccc(C(F)(F)F)c1	COC(=O)C[O] + FC(F)(F)c1c[c]ccc1	103.2

Deprotonation enthalpy:

substituent	molecule	product	deprotonation enthalpy (kcal/mol)
nitro	CC(CO)[N+](=O)[O-]	C[C-](CO)[N+](=O)[O-]	347.7
formyl	CC(C=O)CO	C[C-](C=O)CO	355.3
acetyl	CC(=O)C(C)CO	CC(=O)[C-](C)CO	360.1
carboxy	CC(CO)C(=O)O	C[C-](CO)C(=O)O	362.4
methylsulfonyl	CC(CO)S(C)(=O)=O	C[C-](CO)S(C)(=O)=O	364.5
methoxycarbonyl	COC(=O)C(C)CO	COC(=O)[C-](C)CO	365.9
cyano	CC(C#N)CO	C[C-](C#N)CO	366.9
carbamoyl	CC(CO)C(N)=O	C[C-](CO)C(N)=O	368.7

Exchange of bromine for chlorine with Cl:

substituent	molecule	product	reaction enthalpy (kcal/mol)
methylsulfonyl	CS(=O)(=O)CC(Br)C(F)F	CS(=O)(=O)CC(Cl)C(F)F + Br	1.7
H	CC(Br)C(F)F	CC(Cl)C(F)F + Br	1.8
methyl	CCC(Br)C(F)F	CCC(Cl)C(F)F + Br	1.9
mercapto	FC(F)C(Br)CS	FC(F)C(Cl)CS + Br	1.9
cyanomethyl	N#CCCC(Br)C(F)F	N#CCCC(Cl)C(F)F + Br	1.9
propargyl	C#CCCC(Br)C(F)F	C#CCCC(Cl)C(F)F + Br	1.9
formyl	O=CCC(Br)C(F)F	O=CCC(Cl)C(F)F + Br	1.9
4-pyridyl	FC(F)C(Br)Cc1ccncc1	FC(F)C(Cl)Cc1ccncc1 + Br	2.0
4-fluorophenyl	Fc1ccc(CC(Br)C(F)F)cc1	Fc1ccc(CC(Cl)C(F)F)cc1 + Br	2.0